**Electron affinities of radicals (calculated, gas phase, 298.15 K, machine-learned potential, ±1.9 kJ/mol)**

radical,anion,electron affinity (kJ/mol)
[NH]C(=O)c1nc([N+](=O)[O-])co1,[NH-]C(=O)c1nc([N+](=O)[O-])co1,364
[NH]C(=O)c1ncco1,[NH-]C(=O)c1ncco1,309
[NH]Cc1coc(-c2ccccc2)n1,[NH-]Cc1coc(-c2ccccc2)n1,108
[NH]Cc1coc(C2CC2)n1,[NH-]Cc1coc(C2CC2)n1,96
[NH]Cc1coc(C=O)n1,[NH-]Cc1coc(C=O)n1,142
[NH]Cc1coc(Cl)n1,[NH-]Cc1coc(Cl)n1,105
[NH]Cc1coc(F)n1,[NH-]Cc1coc(F)n1,104
[NH]Cc1coc(N)n1,[NH-]Cc1coc(N)n1,87
[NH]c1nc(CN)co1,[NH-]c1nc(CN)co1,201
[NH]Cc1coc(O)n1,[NH-]Cc1coc(O)n1,90
NCc1coc([O])n1,NCc1coc([O-])n1,252
[NH]Cc1coc(S)n1,[NH-]Cc1coc(S)n1,96
NCc1coc([S])n1,NCc1coc([S-])n1,270
[NH]Cc1nc(Br)co1,[NH-]Cc1nc(Br)co1,130
[NH]Cc1nc(C(F)(F)F)co1,[NH-]Cc1nc(C(F)(F)F)co1,140